**Tautomeric equilibria, computed (gas phase, 298.15 K, ±0.3 kcal/mol)**

| tautomer A | tautomer B | ΔH (A to B) (kcal/mol) | ΔG (A to B) (kcal/mol) |
| --- | --- | --- | --- |
| C=C(O)N=C(C)CCN | CC(=O)NC(C)=CCN | -20.2 | -21.5 |
| CC(=CCN)N=C(C)O | CC(=O)NC(C)=CCN | -8.9 | -10.1 |
| C=C(O)NC(C)=CCN | CC(=O)NC(C)=CCN | -28.3 | -27.8 |
| CC(=O)N=C(C)CCN | CC(=O)NC(C)=CCN | -4.0 | -4.1 |
| CC(=N)CC(C)(C)C | CC(N)=CC(C)(C)C | 4.3 | 4.1 |
| C=C(N)CC(C)(C)C | CC(N)=CC(C)(C)C | 0.7 | 0.4 |
| C=C(O)CC(C)C | CC(O)=CC(C)C | -0.5 | -0.8 |
| CC(=O)CC(C)C | CC(O)=CC(C)C | 11.0 | 11.4 |
| CC(=O)CC1CC1 | CC(O)=CC1CC1 | 8.3 | 9.3 |
| C=C(O)CC1CC1 | CC(O)=CC1CC1 | -2.8 | -2.9 |
| CC(=O)C=CO | CC(O)=CC=O | 0.2 | 0.6 |
| C=C(O)CC=O | CC(O)=CC=O | -15.1 | -14.4 |
| CC(=O)CC=O | CC(O)=CC=O | -4.8 | -3.2 |
| C=C(O)C=CO | CC(O)=CC=O | -17.1 | -16.9 |
| CC(=O)CCCO | CC(O)=CCCO | 9.1 | 9.6 |
| C=C(O)CCCO | CC(O)=CCCO | -3.1 | -3.7 |
| CC(=O)CCN | CC(O)=CCN | 7.3 | 8.4 |
| C=C(O)CCN | CC(O)=CCN | -2.7 | -3.0 |
| CC(=O)CP(C)C | CC(O)=CP(C)C | 6.8 | 7.3 |
| C=C(O)CP(C)C | CC(O)=CP(C)C | -5.6 | -5.6 |